Computed electron affinities of radicals (isolated molecules, 298.15 K, ±0.5 kcal/mol):

radical	anion	electron affinity (kcal/mol)
[CH2]C(=O)c1ccc(Br)cn1	[CH2-]C(=O)c1ccc(Br)cn1	51.6
[CH2]C(=O)c1ccc(C#N)cn1	[CH2-]C(=O)c1ccc(C#N)cn1	58.0